## Computed isomers (gas phase, 298.15 K)

### C8H13NSSi (±0.9 kJ/mol)

{"isomer": "CN(/C=C\\c1cccs1)C[SiH3]", "relative_enthalpy_kj_per_mol": 14.3}
{"isomer": "CN(/C=C/c1cccs1)C[SiH3]", "relative_enthalpy_kj_per_mol": 0.0}

### C13H10Cl2 (±3 kJ/mol)

{"isomer": "Clc1ccc([C@@H](Cl)c2ccccc2)cc1", "relative_enthalpy_kj_per_mol": 15.7}
{"isomer": "Clc1ccc(Cc2cccc(Cl)c2)cc1", "relative_enthalpy_kj_per_mol": 9.0}
{"isomer": "ClCc1ccc(-c2ccc(Cl)cc2)cc1", "relative_enthalpy_kj_per_mol": 0.3}
{"isomer": "ClCc1cccc(-c2ccc(Cl)cc2)c1", "relative_enthalpy_kj_per_mol": 0.0}